Calculated bond dissociation enthalpies of O=C(NC1CCCOC1)C1CCCCO1 (isolated molecules, 298.15 K, ±3 kJ/mol):

bond: radicals formed | bond dissociation enthalpy (kJ/mol)
- C-N: O=[C]C1CCCCO1 + [NH]C1CCCOC1 | 421.2
- C-N: [NH]C(=O)C1CCCCO1 + [CH]1CCCOC1 | 424.2
- C-C: O=[C]NC1CCCOC1 + [CH]1CCCCO1 | 359.2
- N-H: O=C([N]C1CCCOC1)C1CCCCO1 + [H] (hydrogen atom) | 463.0
- C-H: O=C(N[C]1CCCOC1)C1CCCCO1 + [H] (hydrogen atom) | 399.6
- C-H: O=C(NC1[CH]CCOC1)C1CCCCO1 + [H] (hydrogen atom) | 414.6
- C-H: O=C(NC1C[CH]COC1)C1CCCCO1 + [H] (hydrogen atom) | 413.6
- C-H: O=C(NC1CC[CH]OC1)C1CCCCO1 + [H] (hydrogen atom) | 403.1
- C-H: O=C(NC1[CH]OCCC1)C1CCCCO1 + [H] (hydrogen atom) | 401.0
- C-H: O=C(NC1CCCOC1)[C]1CCCCO1 + [H] (hydrogen atom) | 371.6
- C-H: O=C(NC1CCCOC1)C1[CH]CCCO1 + [H] (hydrogen atom) | 420.7
- C-H: O=C(NC1CCCOC1)C1C[CH]CCO1 + [H] (hydrogen atom) | 410.1
- C-H: O=C(NC1CCCOC1)C1CC[CH]CO1 + [H] (hydrogen atom) | 420.1
- C-H: O=C(NC1CCCOC1)C1CCC[CH]O1 + [H] (hydrogen atom) | 403.3